Conformers (computed, isolated molecules, atoms numbered as in the SMILES, hydrogens last, machine-learned potential, ±0.1 kcal/mol)

CC(=O)[C@H]1CCCc2ccc(C=O)cc21:

conformer: shape, energy above the lowest (kcal/mol)
1: C1-C2-C4-C5 -56°; C10-C11-C12-O13 1°, 0.00
2: C1-C2-C4-C5 -120°; C10-C11-C12-O13 2°, 0.58
3: C1-C2-C4-C5 86°; C10-C11-C12-O13 0°, 0.59
4: C1-C2-C4-C5 61°; C10-C11-C12-O13 0°, 0.81
5: C1-C2-C4-C5 -66°; C10-C11-C12-O13 180°, 1.60

COC(=O)c1c(N)cccc1S(=O)(=O)c1cc(Cl)ncc1CCO:

1: C1-O2-C3-O4 10°; O2-C3-C5-C6 -109°; C5-C6-N7-H28 -166°; C10-C11-S12-O13 57°; C11-S12-C15-C16 118°; hydrogen bond O24-H···O4 2.06 Å, 0.00
2: C1-O2-C3-O4 -6°; O2-C3-C5-C6 135°; C5-C6-N7-H28 28°; C10-C11-S12-O13 134°; C11-S12-C15-C16 -129°; hydrogen bond N7-H···O4 2.03 Å, 1.91
3: C1-O2-C3-O4 -5°; O2-C3-C5-C6 134°; C5-C6-N7-H28 165°; C10-C11-S12-O13 5°; C11-S12-C15-C16 -122°; hydrogen bond N7-H···O4 2.03 Å, 2.15
4: C1-O2-C3-O4 11°; O2-C3-C5-C6 -134°; C5-C6-N7-H28 -28°; C10-C11-S12-O13 -13°; C11-S12-C15-C16 -5°; hydrogen bond N7-H···O4 2.06 Å, 2.62
5: C1-O2-C3-O4 3°; O2-C3-C5-C6 -53°; C5-C6-N7-H28 165°; C10-C11-S12-O13 5°; C11-S12-C15-C16 -130°; hydrogen bond O24-H···O13 1.91 Å, 3.06

C=C[C@H](OC(=O)CC(F)F)[Si](C)(C)C:

1: C1-C2-C3-O4 9°; C2-C3-O4-C5 138°; C3-O4-C5-O6 0°; O4-C5-C7-C8 -139°; C5-C7-C8-F9 -175°, 0.00
2: C1-C2-C3-O4 -138°; C2-C3-O4-C5 142°; C3-O4-C5-O6 0°; O4-C5-C7-C8 -139°; C5-C7-C8-F9 -174°, 0.30
3: C1-C2-C3-O4 9°; C2-C3-O4-C5 86°; C3-O4-C5-O6 3°; O4-C5-C7-C8 129°; C5-C7-C8-F9 -68°, 0.34
4: C1-C2-C3-O4 9°; C2-C3-O4-C5 138°; C3-O4-C5-O6 -2°; O4-C5-C7-C8 -40°; C5-C7-C8-F9 -61°, 0.34